**Conformers of C1N[C@H]2CCSCC[C@@H]2CO1 (computed, isolated molecules, atoms numbered as in the SMILES, hydrogens last, ±0.004 eV)**

{"conformer": "1", "shape": "C4 on C3 equatorial; C8 on C9 equatorial", "energy_above_the_lowest_ev": 0.000}
{"conformer": "2", "shape": "differs in other angles", "energy_above_the_lowest_ev": 0.018}
{"conformer": "3", "shape": "differs in other angles", "energy_above_the_lowest_ev": 0.128}
{"conformer": "4", "shape": "differs in other angles", "energy_above_the_lowest_ev": 0.301}